## Heats of reaction (computed, gas phase, 298.15 K, ±0.02 eV)

{"reaction": "COCNC1CC1C + hydrogen, [H][H] → CCCCNCOC", "delta_h_ev": -1.440, "gibbs_energy_of_reaction_ev": -1.114}
{"reaction": "N#CCCCCC(N)=O + water, O → NC(=O)CCCCC(N)=O", "delta_h_ev": -0.785, "gibbs_energy_of_reaction_ev": -0.299}
{"reaction": "OCc1nnc(O)s1 + chlorine, ClCl → Oc1nnc(C(O)Cl)s1 + hydrogen chloride, Cl", "delta_h_ev": -1.372, "gibbs_energy_of_reaction_ev": -1.329}
{"reaction": "CCSCC(C)C + methane, C → ethane, CC + CCCSCC", "delta_h_ev": 0.197, "gibbs_energy_of_reaction_ev": 0.141}
{"reaction": "CC=CC(F)(F)F + hydrogen, [H][H] → CCCC(F)(F)F", "delta_h_ev": -1.347, "gibbs_energy_of_reaction_ev": -0.962}
{"reaction": "C1N=NNC1C1CO1 + water, O → OCC(O)C1CN=NN1", "delta_h_ev": -0.955, "gibbs_energy_of_reaction_ev": -0.503}
{"reaction": "N#CCOC(=O)CS + water, O → N#CCO + O=C(O)CS", "delta_h_ev": 0.094, "gibbs_energy_of_reaction_ev": 0.026}
{"reaction": "CC1CCNCCS1 + chlorine, ClCl → CC1SCCNCC1Cl + hydrogen chloride, Cl", "delta_h_ev": -1.384, "gibbs_energy_of_reaction_ev": -1.356}
{"reaction": "CP(C)(=O)CS + chlorine, ClCl → CP(=O)(CS)CCl + hydrogen chloride, Cl", "delta_h_ev": -1.086, "gibbs_energy_of_reaction_ev": -1.060}
{"reaction": "C#CCC(N)S + methane, C → propyne, C#CC + CC(N)S", "delta_h_ev": 0.114, "gibbs_energy_of_reaction_ev": 0.048}
{"reaction": "O=C(F)CC(F)F + methane, C → CC(=O)F + CC(F)F", "delta_h_ev": -0.090, "gibbs_energy_of_reaction_ev": -0.177}
{"reaction": "CC(=O)c1cncs1 + chlorine, ClCl → O=C(CCl)c1cncs1 + hydrogen chloride, Cl", "delta_h_ev": -1.019, "gibbs_energy_of_reaction_ev": -0.991}